Calculated effects of one substituent (gas phase)

Length of the C-C bond

substituent	molecule	length of the C-C bond (Å)
tert-butyl	CC(C)(C)c1cccc(C(=O)NCCl)c1	1.492
H	O=C(NCCl)c1ccccc1	1.493
isopropyl	CC(C)c1cccc(C(=O)NCCl)c1	1.493
acetoxy	CC(=O)Oc1cccc(C(=O)NCCl)c1	1.493
cyclopropyl	O=C(NCCl)c1cccc(C2CC2)c1	1.493
amino	Nc1cccc(C(=O)NCCl)c1	1.494
dimethylamino	CN(C)c1cccc(C(=O)NCCl)c1	1.494
hydroxy	O=C(NCCl)c1cccc(O)c1	1.494
carbamoyl	NC(=O)c1cccc(C(=O)NCCl)c1	1.494
vinyl	C=Cc1cccc(C(=O)NCCl)c1	1.494
hydroxymethyl	O=C(NCCl)c1cccc(CO)c1	1.495
methoxycarbonyl	COC(=O)c1cccc(C(=O)NCCl)c1	1.495
bromo	O=C(NCCl)c1cccc(Br)c1	1.496
trifluoromethyl	O=C(NCCl)c1cccc(C(F)(F)F)c1	1.496
methylsulfonyl	CS(=O)(=O)c1cccc(C(=O)NCCl)c1	1.496
carboxy	O=C(O)c1cccc(C(=O)NCCl)c1	1.496
cyano	N#Cc1cccc(C(=O)NCCl)c1	1.497
acetamido	CC(=O)Nc1cccc(C(=O)NCCl)c1	1.497
formyl	O=Cc1cccc(C(=O)NCCl)c1	1.497
nitro	O=C(NCCl)c1cccc([N+](=O)[O-])c1	1.498

substituent	molecule	length of the C-C bond (Å)
nitro	NCCc1cccc([N+](=O)[O-])c1	1.504
dimethoxyphosphoryl	COP(=O)(OC)c1cccc(CCN)c1	1.504
formyl	NCCc1cccc(C=O)c1	1.504
carbamoyl	NCCc1cccc(C(N)=O)c1	1.504
chloro	NCCc1cccc(Cl)c1	1.504
bromo	NCCc1cccc(Br)c1	1.504
4-fluorophenyl	NCCc1cccc(-c2ccc(F)cc2)c1	1.504
methoxycarbonyl	COC(=O)c1cccc(CCN)c1	1.505
mercapto	NCCc1cccc(S)c1	1.505
aminomethyl	NCCc1cccc(CN)c1	1.505
H	NCCc1ccccc1	1.505
isopropyl	CC(C)c1cccc(CCN)c1	1.505
propargyl	C#CCc1cccc(CCN)c1	1.505
4-aminophenyl	NCCc1cccc(-c2ccc(N)cc2)c1	1.505

Length of the C:O bond

substituent	molecule	length of the C:O bond (Å)
fluoro	Fc1ccno1	1.323
methoxy	COc1ccno1	1.330
amino	Nc1ccno1	1.336
chloro	Clc1ccno1	1.336
bromo	Brc1ccno1	1.336
dimethylamino	CN(C)c1ccno1	1.340
propargyl	C#CCc1ccno1	1.343
allyl	C=CCc1ccno1	1.345
methyl	Cc1ccno1	1.345
ethyl	CCc1ccno1	1.346
aminomethyl	NCc1ccno1	1.346
carboxymethyl	O=C(O)Cc1ccno1	1.346
cyano	N#Cc1ccno1	1.346
4-pyridyl	c1cc(-c2ccno2)ccn1	1.346
4-methylphenyl	Cc1ccc(-c2ccno2)cc1	1.346
phenyl	c1ccc(-c2ccno2)cc1	1.346
carbamoyl	NC(=O)c1ccno1	1.347
isopropenyl	C=C(C)c1ccno1	1.347
acetyl	CC(=O)c1ccno1	1.347
propynyl	CC#Cc1ccno1	1.351